Computed enthalpies of isomers (isolated molecules, 298.15 K, machine-learned potential, ±0.011 eV)

**C15H21N3O**

| isomer | relative enthalpy (eV) |
| --- | --- |
| O=C(N[C@@H]1CCNC1)N[C@H]1CCCc2ccccc21 | 0.000 |
| O=C(N[C@@H]1CCNC1)N[C@@H]1CCCc2ccccc21 | 0.039 |

**C12H16Si**

| isomer | relative enthalpy (eV) |
| --- | --- |
| Cc1ccc(/C=C/[C@@H]2C[C@H]2[SiH3])cc1 | 0.000 |
| Cc1ccc(/C=C/[C@@H]2C[C@@H]2[SiH3])cc1 | 0.044 |
| Cc1ccc(/C=C\[C@@H]2C[C@H]2[SiH3])cc1 | 0.060 |
| Cc1ccc(/C=C\[C@@H]2C[C@@H]2[SiH3])cc1 | 0.106 |